Enthalpies of isomers, computed (isolated molecules, 298.15 K, ±1 kJ/mol)

C12H15FN2O2

isomer: enthalpy above the lowest of these (kJ/mol)
CO/C(CNC(C)=O)=N/Cc1ccc(F)cc1: 0
CO/C(CNC(C)=O)=N\Cc1ccc(F)cc1: 13

C6H7ClN2O

N#CC[C@@H]1NC(=O)[C@H]1CCl: 0
N#CC[C@@H]1NC(=O)[C@@H]1CCl: 4

C10H13NO2

COCC/C(=N\O)c1ccccc1: 0
COCC/C(=N/O)c1ccccc1: 10